Conformers (computed, gas phase, atoms numbered as in the SMILES, hydrogens last, ±0.4 kJ/mol):

O/N=C(/CCl)CCF

{"conformer": "1", "shape": "H9-O1-N2-C3 178°; N2-C3-C4-Cl5 116°; N2-C3-C6-C7 80°; C3-C6-C7-F8 61°", "relative_energy_kj_per_mol": 0.0}
{"conformer": "2", "shape": "H9-O1-N2-C3 -178°; N2-C3-C4-Cl5 113°; N2-C3-C6-C7 157°; C3-C6-C7-F8 -61°", "relative_energy_kj_per_mol": 3.3}
{"conformer": "3", "shape": "H9-O1-N2-C3 178°; N2-C3-C4-Cl5 -119°; N2-C3-C6-C7 76°; C3-C6-C7-F8 -179°", "relative_energy_kj_per_mol": 3.6}
{"conformer": "4", "shape": "H9-O1-N2-C3 178°; N2-C3-C4-Cl5 115°; N2-C3-C6-C7 78°; C3-C6-C7-F8 177°", "relative_energy_kj_per_mol": 5.7}

O/N=C(\CCl)CCF

{"conformer": "1", "shape": "H9-O1-N2-C3 -178°; N2-C3-C4-Cl5 107°; N2-C3-C6-C7 96°; C3-C6-C7-F8 62°", "relative_energy_kj_per_mol": 0.0}
{"conformer": "2", "shape": "H9-O1-N2-C3 180°; N2-C3-C4-Cl5 84°; N2-C3-C6-C7 -124°; C3-C6-C7-F8 -73°", "relative_energy_kj_per_mol": 4.5}
{"conformer": "3", "shape": "H9-O1-N2-C3 180°; N2-C3-C4-Cl5 -87°; N2-C3-C6-C7 118°; C3-C6-C7-F8 -65°", "relative_energy_kj_per_mol": 7.2}